# Calculated electron affinities of radicals (isolated molecules, 298.15 K, from a machine-learned potential, ±0.02 eV)

radical: anion; electron affinity (eV)
[CH2]C(=O)NC(CCCl)C[N+](=O)[O-]: [CH2-]C(=O)NC(CCCl)C[N+](=O)[O-]; 2.210
CC(=O)[N]C(CCCl)C[N+](=O)[O-]: CC(=O)[N-]C(CCCl)C[N+](=O)[O-]; 3.451